Computed deprotonation enthalpies (gas phase, 298.15 K, ±2 kJ/mol)

COC(=O)C1CCN(C(C)C)C1

ion formed: atom, deprotonation enthalpy (kJ/mol)
COC(=O)[C-]1CCN(C(C)C)C1: C, 1546

C=Cc1ccc(N)o1

C=Cc1ccc([NH-])o1: N, 1485

O=CCCCc1ccc(F)cc1

O=C[CH-]CCc1ccc(F)cc1: C, 1495

NCc1cc(Cl)n[nH]1

NCc1cc(Cl)n[n-]1: N, 1436
[NH-]Cc1cc(Cl)n[nH]1: N, 1570

CS(=O)(=O)c1cc(F)on1

[CH2-]S(=O)(=O)c1cc(F)on1: C, 1479

O=C(O)C(Cc1ccc(Cl)cc1)C(F)F

O=C([O-])C(Cc1ccc(Cl)cc1)C(F)F: O, 1375
O=C(O)[C-](Cc1ccc(Cl)cc1)C(F)F: C, 1437